Conformers, calculated (gas phase, atoms numbered as in the SMILES, hydrogens last, machine-learned potential, ±0.4 kJ/mol)

C#CC[C@@H](O)/C=C\C(=O)C(F)(F)F

conformer	shape	relative energy (kJ/mol)
1	C2-C3-C4-O5 56°; C3-C4-O5-H18 -54°; C3-C4-C6-C7 83°; C6-C7-C8-O9 -13°; C7-C8-C10-F11 -58°	0.0
2	C2-C3-C4-O5 -179°; C3-C4-O5-H18 -165°; C3-C4-C6-C7 172°; C6-C7-C8-O9 15°; C7-C8-C10-F11 58°; hydrogen bond O5-H···O9 2.02 Å	1.0
3	C2-C3-C4-O5 -58°; C3-C4-O5-H18 47°; C3-C4-C6-C7 84°; C6-C7-C8-O9 -11°; C7-C8-C10-F11 -179°	2.2
4	C2-C3-C4-O5 -66°; C3-C4-O5-H18 -165°; C3-C4-C6-C7 166°; C6-C7-C8-O9 16°; C7-C8-C10-F11 -60°; hydrogen bond O5-H···O9 2.06 Å	6.5

C#CC[C@@H](O)/C=C/C(=O)C1CCC1

conformer	shape	relative energy (kJ/mol)
1	C2-C3-C4-O5 58°; C3-C4-O5-H18 -54°; C3-C4-C6-C7 -119°; C6-C7-C8-O9 2°; C7-C8-C10-C11 -68°	0.0
2	C2-C3-C4-O5 58°; C3-C4-O5-H18 -54°; C3-C4-C6-C7 -119°; C6-C7-C8-O9 -178°; C7-C8-C10-C11 -179°	1.6
3	C2-C3-C4-O5 -60°; C3-C4-O5-H18 56°; C3-C4-C6-C7 -129°; C6-C7-C8-O9 180°; C7-C8-C10-C11 178°	2.3
4	C2-C3-C4-O5 -59°; C3-C4-O5-H18 53°; C3-C4-C6-C7 -129°; C6-C7-C8-O9 -5°; C7-C8-C10-C11 76°	3.2
5	C2-C3-C4-O5 176°; C3-C4-O5-H18 178°; C3-C4-C6-C7 119°; C6-C7-C8-O9 179°; C7-C8-C10-C11 75°	3.8

C#CC[C@@H](O)/C=C\C(=O)C1CCC1

conformer	shape	relative energy (kJ/mol)
1	C2-C3-C4-O5 178°; C3-C4-O5-H18 -169°; C3-C4-C6-C7 172°; C6-C7-C8-O9 19°; C7-C8-C10-C11 173°; hydrogen bond O5-H···O9 1.94 Å	0.0
2	C2-C3-C4-O5 179°; C3-C4-O5-H18 -169°; C3-C4-C6-C7 173°; C6-C7-C8-O9 19°; C7-C8-C10-C11 -81°; hydrogen bond O5-H···O9 1.93 Å	1.0
3	C2-C3-C4-O5 179°; C3-C4-O5-H18 -169°; C3-C4-C6-C7 172°; C6-C7-C8-O9 19°; C7-C8-C10-C11 178°; hydrogen bond O5-H···O9 1.94 Å	1.3
4	C2-C3-C4-O5 56°; C3-C4-O5-H18 -54°; C3-C4-C6-C7 84°; C6-C7-C8-O9 -15°; C7-C8-C10-C11 -172°	3.1
5	C2-C3-C4-O5 -66°; C3-C4-O5-H18 -168°; C3-C4-C6-C7 168°; C6-C7-C8-O9 18°; C7-C8-C10-C11 175°; hydrogen bond O5-H···O9 1.96 Å	5.9

C#CC[C@@H](O)/C=C/C(=O)CCl

conformer	shape	relative energy (kJ/mol)
1	C2-C3-C4-O5 58°; C3-C4-O5-H16 -52°; C3-C4-C6-C7 -118°; C6-C7-C8-O9 3°; C7-C8-C10-Cl11 56°	0.0
2	C2-C3-C4-O5 -59°; C3-C4-O5-H16 52°; C3-C4-C6-C7 -126°; C6-C7-C8-O9 2°; C7-C8-C10-Cl11 54°	1.5
3	C2-C3-C4-O5 -59°; C3-C4-O5-H16 53°; C3-C4-C6-C7 -129°; C6-C7-C8-O9 -1°; C7-C8-C10-Cl11 -51°	2.6
4	C2-C3-C4-O5 58°; C3-C4-O5-H16 -53°; C3-C4-C6-C7 -117°; C6-C7-C8-O9 177°; C7-C8-C10-Cl11 -70°	2.7
5	C2-C3-C4-O5 175°; C3-C4-O5-H16 177°; C3-C4-C6-C7 117°; C6-C7-C8-O9 175°; C7-C8-C10-Cl11 -70°	6.8

C#CC[C@@H](O)/C=C/C(=O)COC

conformer	shape	relative energy (kJ/mol)
1	C2-C3-C4-O5 58°; C3-C4-O5-H17 -53°; C3-C4-C6-C7 -121°; C6-C7-C8-O9 -4°; C7-C8-C10-O11 -28°	0.0
2	C2-C3-C4-O5 58°; C3-C4-O5-H17 -54°; C3-C4-C6-C7 -120°; C6-C7-C8-O9 5°; C7-C8-C10-O11 29°	0.2
3	C2-C3-C4-O5 58°; C3-C4-O5-H17 -53°; C3-C4-C6-C7 -119°; C6-C7-C8-O9 0°; C7-C8-C10-O11 4°	0.7
4	C2-C3-C4-O5 -59°; C3-C4-O5-H17 55°; C3-C4-C6-C7 -127°; C6-C7-C8-O9 2°; C7-C8-C10-O11 11°	2.1
5	C2-C3-C4-O5 -60°; C3-C4-O5-H17 54°; C3-C4-C6-C7 -128°; C6-C7-C8-O9 -173°; C7-C8-C10-O11 48°	3.0

C#CC[C@@H](O)/C=C\C(=O)COC

conformer	shape	relative energy (kJ/mol)
1	C2-C3-C4-O5 180°; C3-C4-O5-H17 -169°; C3-C4-C6-C7 171°; C6-C7-C8-O9 19°; C7-C8-C10-O11 3°; hydrogen bond O5-H···O9 1.95 Å	0.0
2	C2-C3-C4-O5 173°; C3-C4-O5-H17 66°; C3-C4-C6-C7 -89°; C6-C7-C8-O9 9°; C7-C8-C10-O11 29°; hydrogen bond O5-H···O9 1.80 Å	4.2
3	C2-C3-C4-O5 -59°; C3-C4-O5-H17 49°; C3-C4-C6-C7 85°; C6-C7-C8-O9 -13°; C7-C8-C10-O11 0°	4.4
4	C2-C3-C4-O5 173°; C3-C4-O5-H17 67°; C3-C4-C6-C7 -83°; C6-C7-C8-O9 1°; C7-C8-C10-O11 0°; hydrogen bond O5-H···O9 1.79 Å	4.8
5	C2-C3-C4-O5 -65°; C3-C4-O5-H17 -167°; C3-C4-C6-C7 166°; C6-C7-C8-O9 19°; C7-C8-C10-O11 7°; hydrogen bond O5-H···O9 1.99 Å	5.7